Conformers (calculated, gas phase, atoms numbered as in the SMILES, hydrogens last, from a machine-learned potential, ±0.004 eV):

FCOCOC[C@H]1CO1:

conformer: shape | ΔE (eV)
1: F1-C2-O3-C4 72°; C2-O3-C4-O5 69°; O3-C4-O5-C6 74°; C4-O5-C6-C7 83°; O5-C6-C7-C8 -151° | 0.000
2: F1-C2-O3-C4 -74°; C2-O3-C4-O5 -68°; O3-C4-O5-C6 -68°; C4-O5-C6-C7 173°; O5-C6-C7-C8 -153° | 0.005
3: F1-C2-O3-C4 -91°; C2-O3-C4-O5 57°; O3-C4-O5-C6 69°; C4-O5-C6-C7 85°; O5-C6-C7-C8 -149° | 0.026
4: F1-C2-O3-C4 -74°; C2-O3-C4-O5 -141°; O3-C4-O5-C6 63°; C4-O5-C6-C7 65°; O5-C6-C7-C8 -156° | 0.037
5: F1-C2-O3-C4 74°; C2-O3-C4-O5 70°; O3-C4-O5-C6 72°; C4-O5-C6-C7 91°; O5-C6-C7-C8 94° | 0.071

FCOCOCOc1ccccc1:

1: F1-C2-O3-C4 73°; C2-O3-C4-O5 65°; O3-C4-O5-C6 72°; C4-O5-C6-O7 -78°; O5-C6-O7-C8 -70° | 0.000
2: F1-C2-O3-C4 77°; C2-O3-C4-O5 118°; O3-C4-O5-C6 -60°; C4-O5-C6-O7 -55°; O5-C6-O7-C8 -72° | 0.033
3: F1-C2-O3-C4 72°; C2-O3-C4-O5 145°; O3-C4-O5-C6 -65°; C4-O5-C6-O7 -61°; O5-C6-O7-C8 -75° | 0.045
4: F1-C2-O3-C4 69°; C2-O3-C4-O5 66°; O3-C4-O5-C6 -164°; C4-O5-C6-O7 -65°; O5-C6-O7-C8 -73° | 0.069
5: F1-C2-O3-C4 -74°; C2-O3-C4-O5 -72°; O3-C4-O5-C6 -74°; C4-O5-C6-O7 -74°; O5-C6-O7-C8 178° | 0.072

Fc1ccc(COCOCCCl)cc1:

1: C4-C5-C6-O7 52°; C5-C6-O7-C8 87°; C6-O7-C8-O9 -64°; O7-C8-O9-C10 -68°; C8-O9-C10-C11 162° | 0.000
2: C4-C5-C6-O7 -70°; C5-C6-O7-C8 -56°; C6-O7-C8-O9 -57°; O7-C8-O9-C10 -64°; C8-O9-C10-C11 173° | 0.002
3: C4-C5-C6-O7 -103°; C5-C6-O7-C8 173°; C6-O7-C8-O9 -66°; O7-C8-O9-C10 -65°; C8-O9-C10-C11 166° | 0.028
4: C4-C5-C6-O7 110°; C5-C6-O7-C8 -92°; C6-O7-C8-O9 64°; O7-C8-O9-C10 66°; C8-O9-C10-C11 176° | 0.029
5: C4-C5-C6-O7 121°; C5-C6-O7-C8 -66°; C6-O7-C8-O9 -65°; O7-C8-O9-C10 -66°; C8-O9-C10-C11 -175° | 0.032